Reaction enthalpies from bond strengths (calculated, isolated molecules, 298.15 K, bond dissociation enthalpies in kJ/mol, from a machine-learned potential, ±2 kJ/mol):

CC(=O)Oc1ccc2ccc(S(C)(=O)=O)cc2n1 + chlorine, ClCl → hydrogen chloride, Cl + CC(=O)Oc1nc2cc(S(C)(=O)=O)ccc2cc1Cl: ΔH -113 kJ/mol
  broken: H-C in CC(=O)Oc1ccc2ccc(S(C)(=O)=O)cc2n1 478, Cl-Cl in chlorine, ClCl 242
  formed: H-Cl in hydrogen chloride, Cl 431, C-Cl in CC(=O)Oc1nc2cc(S(C)(=O)=O)ccc2cc1Cl 402

CC(O)[N+](=O)[O-] + chlorine, ClCl → O=[N+]([O-])C(O)CCl + hydrogen chloride, Cl: ΔH -106 kJ/mol
  broken: C-H in CC(O)[N+](=O)[O-] 434, Cl-Cl in chlorine, ClCl 242
  formed: C-Cl in O=[N+]([O-])C(O)CCl 351, H-Cl in hydrogen chloride, Cl 431